**Enthalpies of homolysis, calculated (gas phase, 298.15 K, ±0.02 eV)**

**C=CC(OC(C)=N)c1ccc(N)cc1**

bond: radicals formed | enthalpy of homolysis (eV)
- C-O: C=C[CH]c1ccc(N)cc1 + CC(=N)[O] | 2.504
- C-H: C=C[C](OC(C)=N)c1ccc(N)cc1 + [H] | 3.367
- C-C: C=C[CH]OC(C)=N + Nc1cc[c]cc1 | 3.790
- C-C: [CH]=C + CC(=N)O[CH]c1ccc(N)cc1 | 3.849
- N-H: C=CC(OC(C)=N)c1ccc([NH])cc1 + [H] | 3.929
- C-C: C=CC(O[C]=N)c1ccc(N)cc1 + [CH3] | 4.099
- C-H: [CH2]C(=N)OC(C=C)c1ccc(N)cc1 + [H] | 4.177
- N-H: C=CC(OC(C)=[N])c1ccc(N)cc1 + [H] | 4.239
- C-O: C=CC([O])c1ccc(N)cc1 + C[C]=N | 4.240
- C-N: C=CC(OC(C)=N)c1cc[c]cc1 + [NH2] | 4.519
- C-H: C=[C]C(OC(C)=N)c1ccc(N)cc1 + [H] | 4.739
- C-H: [CH]=CC(OC(C)=N)c1ccc(N)cc1 + [H] | 4.846
- C-H: C=CC(OC(C)=N)c1c[c]c(N)cc1 + [H] | 4.906
- C-H: C=CC(OC(C)=N)c1[c]cc(N)cc1 + [H] | 4.920

**C=CC(OC(C)=N)c1ccc(OC)cc1**

- C-O: C=C[CH]c1ccc(OC)cc1 + CC(=N)[O] | 2.495
- C-O: C=CC(OC(C)=N)c1ccc([O])cc1 + [CH3] | 2.765
- C-H: C=C[C](OC(C)=N)c1ccc(OC)cc1 + [H] | 3.373
- C-C: C=C[CH]OC(C)=N + COc1cc[c]cc1 | 3.767
- C-C: [CH]=C + COc1ccc([CH]OC(C)=N)cc1 | 3.843
- C-C: C=CC(O[C]=N)c1ccc(OC)cc1 + [CH3] | 4.083
- C-H: [CH2]C(=N)OC(C=C)c1ccc(OC)cc1 + [H] | 4.150
- C-H: [CH2]Oc1ccc(C(C=C)OC(C)=N)cc1 + [H] | 4.205
- N-H: C=CC(OC(C)=[N])c1ccc(OC)cc1 + [H] | 4.219
- C-O: C=CC([O])c1ccc(OC)cc1 + C[C]=N | 4.240
- C-O: C=CC(OC(C)=N)c1cc[c]cc1 + C[O] | 4.395
- C-H: C=[C]C(OC(C)=N)c1ccc(OC)cc1 + [H] | 4.735
- C-H: [CH]=CC(OC(C)=N)c1ccc(OC)cc1 + [H] | 4.833
- C-H: C=CC(OC(C)=N)c1c[c]c(OC)cc1 + [H] | 4.877
- C-H: C=CC(OC(C)=N)c1[c]cc(OC)cc1 + [H] | 4.891

**C=CC(OC(C)=N)c1ccc([N+](=O)[O-])cc1**

- C-O: C=C[CH]c1ccc([N+](=O)[O-])cc1 + CC(=N)[O] | 2.506
- C-N: C=CC(OC(C)=N)c1cc[c]cc1 + O=[N+][O-] | 3.214
- C-H: C=C[C](OC(C)=N)c1ccc([N+](=O)[O-])cc1 + [H] | 3.421
- C-C: [CH]=C + CC(=N)O[CH]c1ccc([N+](=O)[O-])cc1 | 3.700
- C-C: C=C[CH]OC(C)=N + O=[N+]([O-])c1cc[c]cc1 | 3.792
- C-C: C=CC(O[C]=N)c1ccc([N+](=O)[O-])cc1 + [CH3] | 4.146
- C-H: [CH2]C(=N)OC(C=C)c1ccc([N+](=O)[O-])cc1 + [H] | 4.177
- N-H: C=CC(OC(C)=[N])c1ccc([N+](=O)[O-])cc1 + [H] | 4.280
- C-O: C=CC([O])c1ccc([N+](=O)[O-])cc1 + C[C]=N | 4.314
- C-H: C=[C]C(OC(C)=N)c1ccc([N+](=O)[O-])cc1 + [H] | 4.749
- C-H: [CH]=CC(OC(C)=N)c1ccc([N+](=O)[O-])cc1 + [H] | 4.859
- C-H: C=CC(OC(C)=N)c1[c]cc([N+](=O)[O-])cc1 + [H] | 4.955
- C-H: C=CC(OC(C)=N)c1c[c]c([N+](=O)[O-])cc1 + [H] | 5.007

**C=CC(OC(C)=N)c1ccco1**

- C-O: C=C[CH]c1ccco1 + CC(=N)[O] | 2.340
- C-H: C=C[C](OC(C)=N)c1ccco1 + [H] | 3.335
- C-C: [CH]=C + CC(=N)O[CH]c1ccco1 | 3.719
- C-C: C=C[CH]OC(C)=N + [c]1ccco1 | 4.074
- C-C: C=CC(O[C]=N)c1ccco1 + [CH3] | 4.102
- C-H: [CH2]C(=N)OC(C=C)c1ccco1 + [H] | 4.178
- N-H: C=CC(OC(C)=[N])c1ccco1 + [H] | 4.250
- C-O: C=CC([O])c1ccco1 + C[C]=N | 4.284
- C-H: C=[C]C(OC(C)=N)c1ccco1 + [H] | 4.759
- C-H: [CH]=CC(OC(C)=N)c1ccco1 + [H] | 4.836
- C-H: C=CC(OC(C)=N)c1cc[c]o1 + [H] | 5.184
- C-H: C=CC(OC(C)=N)c1c[c]co1 + [H] | 5.194
- C-H: C=CC(OC(C)=N)c1[c]cco1 + [H] | 5.230

**C=CC(OC(C)=N)c1cccs1**

- C-O: C=C[CH]c1cccs1 + CC(=N)[O] | 2.497
- C-H: C=C[C](OC(C)=N)c1cccs1 + [H] | 3.320
- C-C: [CH]=C + CC(=N)O[CH]c1cccs1 | 3.724
- C-C: C=C[CH]OC(C)=N + [c]1cccs1 | 3.956
- C-C: C=CC(O[C]=N)c1cccs1 + [CH3] | 4.119
- C-H: [CH2]C(=N)OC(C=C)c1cccs1 + [H] | 4.178
- N-H: C=CC(OC(C)=[N])c1cccs1 + [H] | 4.254
- C-O: C=CC([O])c1cccs1 + C[C]=N | 4.309
- C-H: C=[C]C(OC(C)=N)c1cccs1 + [H] | 4.766
- C-H: [CH]=CC(OC(C)=N)c1cccs1 + [H] | 4.853
- C-H: C=CC(OC(C)=N)c1c[c]cs1 + [H] | 4.999
- C-H: C=CC(OC(C)=N)c1[c]ccs1 + [H] | 5.022
- C-H: C=CC(OC(C)=N)c1cc[c]s1 + [H] | 5.088

**C#CC(C=C)OC(=O)CCC(C)=O**

- C-O: C#C[CH]C=C + CC(=O)CCC([O])=O | 2.833
- C-H: C#C[C](C=C)OC(=O)CCC(C)=O + [H] | 3.364
- C-C: C#CC(C=C)OC([CH2])=O + [CH2]C(C)=O | 3.575
- C-C: C#CC(C=C)OC(=O)C[CH2] + C[C]=O | 3.685
- C-C: C#CC(C=C)OC(=O)CC[C]=O + [CH3] | 3.720
- C-C: C#C[CH]OC(=O)CCC(C)=O + [CH]=C | 3.800
- C-H: C#CC(C=C)OC(=O)C[CH]C(C)=O + [H] | 4.057
- C-C: C#CC(C=C)O[C]=O + [CH2]CC(C)=O | 4.108
- C-H: C#CC(C=C)OC(=O)[CH]CC(C)=O + [H] | 4.144
- C-H: C#CC(C=C)OC(=O)CCC([CH2])=O + [H] | 4.201
- C-O: C#CC([O])C=C + CC(=O)CC[C]=O | 4.387
- C-C: [C]#C + C=C[CH]OC(=O)CCC(C)=O | 4.555
- C-H: C#CC([C]=C)OC(=O)CCC(C)=O + [H] | 4.795
- C-H: [CH]=CC(C#C)OC(=O)CCC(C)=O + [H] | 4.839
- C-H: [C]#CC(C=C)OC(=O)CCC(C)=O + [H] | 5.792

**C#CC(C=C)OC(=O)CS**

- C-O: C#C[CH]C=C + [O]C(=O)CS | 2.814
- C-S: C#CC(C=C)OC([CH2])=O + [SH] | 3.020
- C-H: C#C[C](C=C)OC(=O)CS + [H] | 3.429
- C-H: C#CC(C=C)OC(=O)[CH]S + [H] | 3.649
- C-C: C#CC(C=C)O[C]=O + [CH2]S | 3.699
- S-H: C#CC(C=C)OC(=O)C[S] + [H] | 3.807
- C-C: C#C[CH]OC(=O)CS + [CH]=C | 3.826
- C-O: C#CC([O])C=C + O=[C]CS | 4.320
- C-C: [C]#C + C=C[CH]OC(=O)CS | 4.578
- C-H: C#CC([C]=C)OC(=O)CS + [H] | 4.814
- C-H: [CH]=CC(C#C)OC(=O)CS + [H] | 4.859
- C-H: [C]#CC(C=C)OC(=O)CS + [H] | 5.803

**C#CC(C=C)OC(C)=O**

- C-O: C#C[CH]C=C + CC([O])=O | 2.782
- C-H: C#C[C](C=C)OC(C)=O + [H] | 3.410
- C-C: C#C[CH]OC(C)=O + [CH]=C | 3.800
- C-C: C#CC(C=C)O[C]=O + [CH3] | 4.083
- C-H: C#CC(C=C)OC([CH2])=O + [H] | 4.292
- C-O: C#CC([O])C=C + C[C]=O | 4.348
- C-C: [C]#C + C=C[CH]OC(C)=O | 4.557
- C-H: C#CC([C]=C)OC(C)=O + [H] | 4.795
- C-H: [CH]=CC(C#C)OC(C)=O + [H] | 4.853
- C-H: [C]#CC(C=C)OC(C)=O + [H] | 5.789